**Geometry and vibrations, computed (isolated molecules, Å, at the energy minimum)**

CS[C@](N)(O)C[N+](=O)[O-], C3H8N2O3S:

Harmonic vibrations (cm^-1): 59, 79, 95, 148, 185, 203, 268, 303, 329, 382, 425, 448, 492, 565, 621, 686, 736, 814, 875, 911, 952, 969, 980, 990, 1057, 1175, 1268, 1320, 1340, 1358, 1404, 1413, 1467, 1477, 1494, 1617, 1646, 3054, 3112, 3142, 3165, 3194, 3503, 3598, 3692
Zero-point energy: 81.5 kcal/mol
Entropy at 298.15 K (vibrations below 60 cm^-1 counted as 60): 418.1 J/(mol K)
Rotational constants (GHz): 2.592, 0.848, 0.833

17
CS[C@](N)(O)C[N+](=O)[O-]
C -0.9305 -2.2444 0.8100
S 0.2050 -1.0650 1.5653
C 0.0151 0.3882 0.4719
N 0.6891 1.5285 1.0386
O -1.3455 0.6525 0.3528
C 0.6675 0.0675 -0.8751
N 0.6430 1.2619 -1.7766
O -0.4494 1.7766 -1.9975
O 1.6988 1.6450 -2.2397
H -0.5603 -2.6140 -0.1432
H -1.0030 -3.0793 1.5027
H -1.9063 -1.7842 0.6905
H 1.6634 1.3326 1.2325
H 0.2324 1.7852 1.9043
H -1.4440 1.2648 -0.3914
H 1.7103 -0.2011 -0.7572
H 0.1144 -0.7147 -1.3877

CC(=O)NCNCN, C4H11N3O:

Harmonic vibrations (cm^-1): 33, 54, 80, 98, 184, 250, 273, 361, 382, 472, 538, 606, 626, 651, 722, 855, 876, 958, 997, 1004, 1037, 1056, 1087, 1124, 1202, 1247, 1295, 1329, 1377, 1400, 1416, 1442, 1476, 1480, 1496, 1509, 1519, 1544, 1648, 1743, 3025, 3054, 3075, 3082, 3130, 3150, 3160, 3480, 3557, 3569, 3621
Zero-point energy: 104.9 kcal/mol
Entropy at 298.15 K (vibrations below 60 cm^-1 counted as 60): 405.3 J/(mol K)
Rotational constants (GHz): 3.467, 1.254, 1.066

19
CC(=O)NCNCN
C 0.4181 -2.2984 1.5996
C -0.4615 -1.0991 1.3462
O -1.6771 -1.1535 1.4446
N 0.1975 0.0546 1.0465
C -0.5674 1.2215 0.6350
N -1.0664 1.2085 -0.7183
C -0.0950 1.4197 -1.7547
N 1.0502 0.4902 -1.7234
H 1.3738 -2.2284 1.0832
H -0.1095 -3.1946 1.2881
H 0.6116 -2.3696 2.6689
H 1.1155 -0.0306 0.6435
H 0.0703 2.0960 0.7528
H -1.4097 1.3003 1.3151
H -1.6480 0.3978 -0.8771
H -0.6287 1.3989 -2.7076
H 0.3207 2.4207 -1.6304
H 0.7536 -0.4306 -2.0256
H 1.7521 0.7966 -2.3863

C[S@](=O)COCS(C)(=O)=O, C4H10O4S2:

Harmonic vibrations (cm^-1): 44, 63, 78, 117, 144, 187, 213, 240, 248, 292, 316, 338, 369, 444, 464, 515, 533, 658, 698, 702, 790, 893, 944, 952, 958, 972, 994, 1016, 1100, 1142, 1178, 1259, 1307, 1321, 1327, 1340, 1352, 1382, 1456, 1458, 1465, 1466, 1472, 1489, 3048, 3064, 3065, 3076, 3136, 3149, 3154, 3167, 3172, 3179
Zero-point energy: 95.6 kcal/mol
Entropy at 298.15 K (vibrations below 60 cm^-1 counted as 60): 456.3 J/(mol K)
Rotational constants (GHz): 2.361, 0.491, 0.471

20
C[S@](=O)COCS(C)(=O)=O
C -3.1694 0.6556 0.2744
S -2.1452 0.1580 1.6601
O -1.4222 1.3769 2.1051
C -0.9481 -0.8097 0.6830
O -0.3194 -0.0230 -0.2990
C 0.8084 0.6854 0.1546
S 2.2935 -0.3057 -0.0122
C 2.3806 -0.6178 -1.7469
O 3.3963 0.5246 0.3707
O 2.0593 -1.5591 0.6488
H -3.9019 1.3533 0.6705
H -3.6696 -0.2195 -0.1375
H -2.5399 1.1402 -0.4678
H -1.4936 -1.6101 0.1852
H -0.2316 -1.2335 1.3861
H 0.7445 0.9738 1.2039
H 0.9298 1.5739 -0.4611
H 1.4528 -1.0852 -2.0638
H 2.5575 0.3185 -2.2684
H 3.2184 -1.2966 -1.8856

C#Cc1ccc(C(=O)O)nc1, C8H5NO2:

Harmonic vibrations (cm^-1): 76, 96, 121, 205, 222, 337, 384, 413, 484, 542, 550, 560, 644, 658, 673, 700, 737, 738, 811, 838, 887, 956, 1008, 1045, 1131, 1150, 1226, 1252, 1307, 1317, 1393, 1430, 1514, 1607, 1642, 1836, 2172, 3197, 3209, 3230, 3462, 3627
Zero-point energy: 70.6 kcal/mol
Entropy at 298.15 K (vibrations below 60 cm^-1 counted as 60): 393.3 J/(mol K)
Rotational constants (GHz): 3.905, 0.601, 0.521

16
C#Cc1ccc(C(=O)O)nc1
C -1.4941 3.5327 -1.0080
C -1.0515 2.4466 -0.7261
C -0.5237 1.1638 -0.3899
C -0.6428 0.0751 -1.2571
C -0.1082 -1.1451 -0.8795
C 0.5234 -1.2293 0.3536
C 1.1181 -2.5291 0.8171
O 1.0760 -3.5347 0.1630
O 1.6940 -2.4616 2.0183
N 0.6455 -0.1998 1.1967
C 0.1329 0.9702 0.8306
H -1.8821 4.4893 -1.2563
H -1.1465 0.1962 -2.2047
H -0.1661 -2.0233 -1.5038
H 1.5848 -1.5440 2.3225
H 0.2401 1.7930 1.5235

O=C(S)/C=C\[C@H](O)c1ccncc1, C9H9NO2S:

Harmonic vibrations (cm^-1): 25, 33, 75, 98, 157, 196, 221, 269, 317, 371, 383, 401, 424, 466, 519, 534, 575, 641, 676, 688, 750, 777, 798, 840, 870, 894, 912, 982, 998, 1007, 1008, 1031, 1080, 1090, 1095, 1123, 1228, 1233, 1238, 1247, 1281, 1329, 1363, 1422, 1442, 1446, 1533, 1612, 1651, 1663, 1716, 2712, 3014, 3163, 3168, 3175, 3184, 3186, 3230, 3754
Zero-point energy: 103.4 kcal/mol
Entropy at 298.15 K (vibrations below 60 cm^-1 counted as 60): 457.7 J/(mol K)
Rotational constants (GHz): 2.244, 0.289, 0.267

22
O=C(S)/C=C\[C@H](O)c1ccncc1
O 2.9090 1.2550 0.8414
C 3.1662 0.0696 0.8437
S 4.8287 -0.5476 0.7424
C 2.1663 -1.0130 0.9273
C 0.8665 -0.8402 0.6520
C 0.2289 0.4655 0.2175
O 0.1342 1.3689 1.2980
C -1.1447 0.2227 -0.3501
C -1.3078 -0.6322 -1.4373
C -2.5825 -0.8456 -1.9414
N -3.6835 -0.2762 -1.4415
C -3.5126 0.5414 -0.4015
C -2.2785 0.8238 0.1769
H 5.3745 0.6727 0.6910
H 2.5347 -1.9894 1.2143
H 0.2101 -1.6971 0.7467
H 0.8494 0.9002 -0.5735
H 1.0398 1.6570 1.4638
H -0.4580 -1.1238 -1.8937
H -2.7305 -1.5039 -2.7876
H -4.4110 0.9969 -0.0053
H -2.1990 1.4953 1.0171

C/N=C\CC(=O)O, C4H7NO2:

Harmonic vibrations (cm^-1): 25, 38, 60, 170, 273, 421, 446, 524, 582, 652, 661, 806, 920, 975, 1004, 1089, 1115, 1150, 1170, 1222, 1294, 1379, 1425, 1433, 1440, 1490, 1520, 1709, 1825, 3011, 3045, 3074, 3084, 3138, 3151, 3768
Zero-point energy: 70.2 kcal/mol
Entropy at 298.15 K (vibrations below 60 cm^-1 counted as 60): 373.8 J/(mol K)
Rotational constants (GHz): 7.086, 1.336, 1.140

14
C/N=C\CC(=O)O
C 0.6961 -0.1295 -2.2350
N -0.6481 0.2530 -1.8278
C -0.9049 0.2693 -0.5838
C 0.0617 -0.0758 0.5174
C -0.5237 0.1018 1.8912
O -1.6601 0.3972 2.1458
O 0.4031 -0.1230 2.8442
H 0.7149 -0.2698 -3.3112
H 1.0320 -1.0535 -1.7578
H 1.4099 0.6581 -1.9829
H -1.9036 0.5594 -0.2741
H 0.9700 0.5263 0.4502
H 0.3958 -1.1130 0.4320
H -0.0430 -0.0005 3.6918